Conformers (computed, isolated molecules, atoms numbered as in the SMILES, hydrogens last, ±0.4 kJ/mol)

CO[C@@]1(C)CC[C@@H]([C@@H](C)Oc2nc(C(C)=O)no2)N1

| conformer | shape | energy above the lowest (kJ/mol) |
| --- | --- | --- |
| 1 | C1-O2-C3-C4 61°; C6-C7-C8-C9 -178°; C7-C8-O10-C11 157°; C8-O10-C11-N12 0°; N12-C13-C14-C15 -178° | 0.00 |
| 2 | C1-O2-C3-C4 179°; C6-C7-C8-C9 -56°; C7-C8-O10-C11 89°; C8-O10-C11-N12 15°; N12-C13-C14-C15 179° | 0.85 |
| 3 | C1-O2-C3-C4 178°; C6-C7-C8-C9 68°; C7-C8-O10-C11 81°; C8-O10-C11-N12 2°; N12-C13-C14-C15 178° | 5.33 |
| 4 | C1-O2-C3-C4 179°; C6-C7-C8-C9 70°; C7-C8-O10-C11 83°; C8-O10-C11-N12 2°; N12-C13-C14-C15 -179° | 5.43 |
| 5 | C1-O2-C3-C4 179°; C6-C7-C8-C9 -67°; C7-C8-O10-C11 153°; C8-O10-C11-N12 0°; N12-C13-C14-C15 180° | 6.85 |

CO[C@@]1(C)CC[C@@H]([C@H](C)Oc2nc(C(C)=O)no2)N1

| conformer | shape | energy above the lowest (kJ/mol) |
| --- | --- | --- |
| 1 | C1-O2-C3-C4 -53°; C6-C7-C8-C9 -70°; C7-C8-O10-C11 -159°; C8-O10-C11-N12 -1°; N12-C13-C14-C15 179° | 0.00 |
| 2 | C1-O2-C3-C4 64°; C6-C7-C8-C9 -61°; C7-C8-O10-C11 -148°; C8-O10-C11-N12 -1°; N12-C13-C14-C15 4° | 2.60 |
| 3 | C1-O2-C3-C4 -54°; C6-C7-C8-C9 53°; C7-C8-O10-C11 -80°; C8-O10-C11-N12 -1°; N12-C13-C14-C15 -177° | 11.93 |
| 4 | C1-O2-C3-C4 179°; C6-C7-C8-C9 55°; C7-C8-O10-C11 -155°; C8-O10-C11-N12 4°; N12-C13-C14-C15 1° | 13.34 |
| 5 | C1-O2-C3-C4 176°; C6-C7-C8-C9 -170°; C7-C8-O10-C11 79°; C8-O10-C11-N12 22°; N12-C13-C14-C15 179° | 15.40 |